Reaction thermochemistry (computed, isolated molecules, 298.15 K, ±2 kJ/mol):

reaction	reaction enthalpy (kJ/mol)	Gibbs energy of reaction (kJ/mol)
CCC(N)CF + ClCl ⇌ CC(Cl)C(N)CF + Cl	-131	-128
CCC(N)CF + C ⇌ CCC(C)N + CF	27	21
CCC(N)CNC(C)=O + ClCl ⇌ CCC(N)CNC(=O)CCl + Cl	-109	-105
CCC(N)CNC(C)=O + ClCl ⇌ CC(=O)NCC(N)C(C)Cl + Cl	-132	-130
CCC(N)COC(C)=O + ClCl ⇌ CCC(N)C(Cl)OC(C)=O + Cl	-131	-127
CCC(N)COC(C)=O + C ⇌ CC + CC(=O)OCC(C)N	9	5
CCC(N)C[N+](=O)[O-] + 3 [H][H] ⇌ CCC(N)CN + 2 O	-431	-417
CCC(N)C[N+](=O)[O-] + C ⇌ CC + CC(N)C[N+](=O)[O-]	12	9
CCC(N)Cc1ccccc1 + C ⇌ CC + CC(N)Cc1ccccc1	9	5
CCC(N)Cc1ccccc1 + ClCl ⇌ CCC(N)(Cl)Cc1ccccc1 + Cl	-156	-150
CCCC(N)CBr ⇌ C=C(N)CCC + Br	48	3
CCCC(N)CBr + ClCl ⇌ NC(CBr)CCCCl + Cl	-119	-115
CCCC(N)CC + ClCl ⇌ CCC(N)CCCCl + Cl	-123	-120
CCCC(N)CC + C ⇌ CCC + CCC(C)N	8	3
CCCC(N)CC(=O)O + ClCl ⇌ CCC(Cl)C(N)CC(=O)O + Cl	-133	-129
CCCC(N)CC(=O)O ⇌ CCCC(C)N + O=C=O	-23	-70